Molecules relaxed and distorted: calculated positions (nm); atoms in the order of the SMILES, hydrogens last

O=C(O)[C@H](c1ccccc1)c1ccc(F)cc1:

50.0 kJ/mol higher:
O1: at (-0.2604, -0.1255, -0.0122)
C2: at (-0.1905, -0.1075, 0.0835)
O3: at (-0.2408, -0.1296, 0.2100)
C4: at (-0.0505, -0.0589, 0.0856)
C5: at (-0.0446, 0.0894, 0.0781)
C6: at (-0.1339, 0.1642, -0.0001)
C7: at (-0.1249, 0.3043, -0.0079)
C8: at (-0.0262, 0.3698, 0.0601)
C9: at (0.0610, 0.3000, 0.1441)
C10: at (0.0527, 0.1588, 0.1507)
C11: at (0.0352, -0.1205, -0.0240)
C12: at (0.1449, -0.2033, 0.0128)
C13: at (0.2271, -0.2584, -0.0864)
C14: at (0.1967, -0.2375, -0.2196)
F15: at (0.2733, -0.2928, -0.3109)
C16: at (0.0859, -0.1671, -0.2579)
C17: at (0.0056, -0.1030, -0.1577)
H18: at (-0.3239, -0.1584, 0.2005)
H19: at (-0.0046, -0.0841, 0.1840)
H20: at (-0.2101, 0.1127, -0.0541)
H21: at (-0.1939, 0.3535, -0.0712)
H22: at (-0.0132, 0.4765, 0.0551)
H23: at (0.1394, 0.3482, 0.2040)
H24: at (0.1198, 0.1056, 0.2156)
H25: at (0.1694, -0.2142, 0.1167)
H26: at (0.3123, -0.3190, -0.0565)
H27: at (0.0656, -0.1481, -0.3640)
H28: at (-0.0795, -0.0467, -0.1860)

Relaxed:
O1: at (-0.2606, -0.1234, -0.0126)
C2: at (-0.1916, -0.1097, 0.0850)
O3: at (-0.2365, -0.1342, 0.2096)
C4: at (-0.0484, -0.0606, 0.0868)
C5: at (-0.0453, 0.0913, 0.0797)
C6: at (-0.1334, 0.1642, 0.0001)
C7: at (-0.1225, 0.3027, -0.0079)
C8: at (-0.0238, 0.3697, 0.0634)
C9: at (0.0641, 0.2975, 0.1435)
C10: at (0.0531, 0.1593, 0.1515)
C11: at (0.0351, -0.1240, -0.0225)
C12: at (0.1459, -0.2008, 0.0124)
C13: at (0.2274, -0.2580, -0.0848)
C14: at (0.1952, -0.2371, -0.2174)
F15: at (0.2731, -0.2915, -0.3125)
C16: at (0.0856, -0.1619, -0.2559)
C17: at (0.0058, -0.1051, -0.1576)
H18: at (-0.3289, -0.1607, 0.2005)
H19: at (-0.0063, -0.0897, 0.1829)
H20: at (-0.2110, 0.1132, -0.0555)
H21: at (-0.1915, 0.3582, -0.0699)
H22: at (-0.0154, 0.4772, 0.0568)
H23: at (0.1409, 0.3486, 0.1996)
H24: at (0.1218, 0.1033, 0.2138)
H25: at (0.1696, -0.2163, 0.1169)
H26: at (0.3137, -0.3173, -0.0590)
H27: at (0.0642, -0.1485, -0.3609)
H28: at (-0.0801, -0.0465, -0.1863)

COc1ccc(CN(C)C(=O)CO)cc1:

57.9 kJ/mol higher:
C1: at (-0.4694, 0.1398, -0.0077)
O2: at (-0.3581, 0.1960, -0.0829)
C3: at (-0.2362, 0.1613, -0.0482)
C4: at (-0.1295, 0.2207, -0.1254)
C5: at (-0.0023, 0.1895, -0.0923)
C6: at (0.0346, 0.1096, 0.0152)
C7: at (0.1776, 0.0743, 0.0410)
N8: at (0.2154, -0.0588, 0.0063)
C9: at (0.2286, -0.0818, -0.1400)
C10: at (0.2063, -0.1604, 0.0965)
O11: at (0.1791, -0.1428, 0.2120)
C12: at (0.2374, -0.2993, 0.0488)
O13: at (0.2351, -0.3875, 0.1576)
C14: at (-0.0696, 0.0529, 0.0906)
C15: at (-0.2000, 0.0784, 0.0628)
H16: at (-0.5544, 0.1754, -0.0528)
H17: at (-0.4656, 0.0288, -0.0088)
H18: at (-0.4615, 0.1749, 0.0959)
H19: at (-0.1607, 0.2756, -0.2080)
H20: at (0.0760, 0.2327, -0.1522)
H21: at (0.2442, 0.1410, -0.0076)
H22: at (0.1979, 0.0846, 0.1530)
H23: at (0.1346, -0.0698, -0.1881)
H24: at (0.2693, -0.1808, -0.1615)
H25: at (0.2974, -0.0092, -0.1773)
H26: at (0.3348, -0.3053, 0.0041)
H27: at (0.1640, -0.3340, -0.0259)
H28: at (0.2110, -0.3286, 0.2348)
H29: at (-0.0460, -0.0111, 0.1769)
H30: at (-0.2825, 0.0377, 0.1233)

Relaxed:
C1: at (-0.4666, 0.1388, -0.0084)
O2: at (-0.3613, 0.1926, -0.0859)
C3: at (-0.2346, 0.1613, -0.0481)
C4: at (-0.1328, 0.2167, -0.1258)
C5: at (-0.0004, 0.1898, -0.0951)
C6: at (0.0336, 0.1081, 0.0128)
C7: at (0.1772, 0.0754, 0.0440)
N8: at (0.2138, -0.0599, 0.0028)
C9: at (0.2285, -0.0820, -0.1395)
C10: at (0.2075, -0.1595, 0.0937)
O11: at (0.1799, -0.1407, 0.2119)
C12: at (0.2374, -0.3019, 0.0482)
O13: at (0.2328, -0.3875, 0.1585)
C14: at (-0.0689, 0.0538, 0.0897)
C15: at (-0.2026, 0.0796, 0.0602)
H16: at (-0.5584, 0.1739, -0.0543)
H17: at (-0.4648, 0.0297, -0.0097)
H18: at (-0.4617, 0.1739, 0.0948)
H19: at (-0.1596, 0.2801, -0.2089)
H20: at (0.0780, 0.2335, -0.1557)
H21: at (0.2435, 0.1448, -0.0079)
H22: at (0.1961, 0.0821, 0.1508)
H23: at (0.1333, -0.0687, -0.1912)
H24: at (0.2658, -0.1818, -0.1594)
H25: at (0.3000, -0.0103, -0.1798)
H26: at (0.3361, -0.3059, 0.0013)
H27: at (0.1634, -0.3321, -0.0266)
H28: at (0.2085, -0.3303, 0.2328)
H29: at (-0.0441, -0.0098, 0.1737)
H30: at (-0.2797, 0.0361, 0.1218)